Bond dissociation enthalpy by substituent (calculated, isolated molecules, 298.15 K, from a machine-learned potential, ±0.5 kcal/mol)

| substituent | molecule | product | bond dissociation enthalpy (kcal/mol) |
| --- | --- | --- | --- |
| cyclopropyl | O=C(NCF)NCC1CC1 | O=C([N]CC1CC1)NCF + [H] | 104.0 |
| carboxy | O=C(O)CNC(=O)NCF | O=C(O)C[N]C(=O)NCF + [H] | 105.8 |
| methyl | CCNC(=O)NCF | CC[N]C(=O)NCF + [H] | 103.7 |
| carbamoyl | NC(=O)CNC(=O)NCF | NC(=O)C[N]C(=O)NCF + [H] | 104.2 |
| dimethylamino | CN(C)CNC(=O)NCF | CN(C)C[N]C(=O)NCF + [H] | 105.8 |